# Proton affinities (computed, isolated molecules, 298.15 K, ±2 kJ/mol)

## NC1CNc2nnoc21

ion formed: atom; proton affinity (kJ/mol)
[NH3+]C1CNc2nnoc21: N; 870.4
NC1C[NH2+]c2nnoc21: N; 856.5
NC1CNc2[nH+]noc21: N; 841.3
NC1CNc2n[nH+]oc21: N; 829.3

## C=CC1CN(C(F)(F)F)CCO1

C=CC1C[NH+](C(F)(F)F)CCO1: N; 850.6
C=CC1CN(C(F)(F)F)CC[OH+]1: O; 804.8

## CCC=NCC

CCC=[NH+]CC: N; 952.2

## C#CCOC(=O)NCCO

C#CCOC(=[OH+])NCCO: O; 906.1